Calculated conformers of C[C@H]1C[C@H](C(=O)CS(N)(=O)=O)C[C@H]2CCCC[C@H]21 (isolated molecules, atoms numbered as in the SMILES, hydrogens last, ±0.1 kcal/mol)

conformer,shape,relative energy (kcal/mol)
1,C3-C4-C5-O6 7°; C4-C5-C7-S8 -154°; C5-C7-S8-N9 -63°; C7-S8-N9-H28 84°; C1 on C2 equatorial; C5 on C4 axial; C14 on C13 equatorial; C17 on C18 axial; C12 on C13 axial; C2 on C18 equatorial,0.00
2,C3-C4-C5-O6 -134°; C4-C5-C7-S8 152°; C5-C7-S8-N9 64°; C7-S8-N9-H28 151°; C1 on C2 equatorial; C5 on C4 axial; C14 on C13 equatorial; C17 on C18 axial; C12 on C13 axial; C2 on C18 equatorial,0.07
3,C3-C4-C5-O6 -126°; C4-C5-C7-S8 -109°; C5-C7-S8-N9 -171°; C7-S8-N9-H28 114°; C1 on C2 equatorial; C5 on C4 axial; C14 on C13 equatorial; C17 on C18 axial; C12 on C13 axial; C2 on C18 equatorial,2.21
4,C3-C4-C5-O6 -105°; C4-C5-C7-S8 -124°; C5-C7-S8-N9 -62°; C7-S8-N9-H28 -77°; C1 on C2 axial; C5 on C4 equatorial; C14 on C13 axial; C17 on C18 equatorial; C12 on C13 equatorial; C2 on C18 axial; hydrogen bond N9-H···O6 2.20 Å,2.81
5,C3-C4-C5-O6 -97°; C4-C5-C7-S8 94°; C5-C7-S8-N9 69°; C7-S8-N9-H28 127°; C1 on C2 axial; C5 on C4 equatorial; C14 on C13 axial; C17 on C18 equatorial; C12 on C13 equatorial; C2 on C18 axial,4.09